**Enthalpies of isomers (computed, isolated molecules, 298.15 K)**

C7H11BrO (±0.018 eV)

{"isomer": "CC#CCC[C@H](Br)CO", "relative_enthalpy_ev": 0.000}
{"isomer": "C=C[C@H](Br)CC[C@@H]1CO1", "relative_enthalpy_ev": 0.195}
{"isomer": "C#CCC[C@H](Br)CCO", "relative_enthalpy_ev": 0.209}
{"isomer": "C#C[C@H](Br)CCCOC", "relative_enthalpy_ev": 0.789}

C18H16F3NO2 (±0.015 eV)

{"isomer": "CC(=O)c1cnccc1[C@H](C[C@@H]1Cc2ccccc21)OC(F)(F)F", "relative_enthalpy_ev": 0.000}
{"isomer": "CC(=O)c1cnccc1[C@H](C[C@H]1Cc2ccccc21)OC(F)(F)F", "relative_enthalpy_ev": 0.032}

C16H27NO2 (±0.013 eV)

{"isomer": "C=CNC(=O)O[C@H]1CCC[C@H]1[C@H](C)[C@@H]1CCC[C@H]1C", "relative_enthalpy_ev": 0.000}
{"isomer": "C=CNC(=O)O[C@H]1CCC[C@H]1[C@@H](C)[C@H]1CCC[C@H]1C", "relative_enthalpy_ev": 0.045}
{"isomer": "C=CNC(=O)O[C@H]1CCC[C@H]1[C@H](C)[C@@H]1CCC[C@@H]1C", "relative_enthalpy_ev": 0.090}
{"isomer": "C=CNC(=O)O[C@H]1CCC[C@H]1[C@H](C)[C@H]1CCC[C@H]1C", "relative_enthalpy_ev": 0.111}

C3H4Br2O (±0.007 eV)

{"isomer": "O/C(=C\\Br)CBr", "relative_enthalpy_ev": 0.000}
{"isomer": "O/C(=C/Br)CBr", "relative_enthalpy_ev": 0.140}